Electron affinities of radicals (calculated, isolated molecules, 298.15 K, ±0.5 kcal/mol)

radical: anion | electron affinity (kcal/mol)
COC(=O)[CH]CC(=O)C1CO1: COC(=O)[CH-]CC(=O)C1CO1 | 50.2
COC(=O)C[CH]C(=O)C1CO1: COC(=O)C[CH-]C(=O)C1CO1 | 49.6
COC(=O)CCC(=O)[C]1CO1: COC(=O)CCC(=O)[C-]1CO1 | 36.8
COC(=O)[CH]CC(=O)CO: COC(=O)[CH-]CC(=O)CO | 55.8
COC(=O)C[CH]C(=O)CO: COC(=O)C[CH-]C(=O)CO | 53.6
COC(=O)CCC(=O)[CH]O: COC(=O)CCC(=O)[CH-]O | 36.5
COC(=O)CCC(=O)C[O]: COC(=O)CCC(=O)C[O-] | 55.0
COC(=O)[CH]CC(=O)Oc1ccccc1: COC(=O)[CH-]CC(=O)Oc1ccccc1 | 46.8
COC(=O)C[CH]C(=O)Oc1ccccc1: COC(=O)C[CH-]C(=O)Oc1ccccc1 | 52.2
COC(=O)[CH]CC(=O)S(C)(=O)=O: COC(=O)[CH-]CC(=O)S(C)(=O)=O | 54.7
COC(=O)C[CH]C(=O)S(C)(=O)=O: COC(=O)C[CH-]C(=O)S(C)(=O)=O | 69.9
[CH2]S(=O)(=O)C(=O)CCC(=O)OC: [CH2-]S(=O)(=O)C(=O)CCC(=O)OC | 62.3
COC(=O)[CH]CC(=O)[Si](C)(C)C: COC(=O)[CH-]CC(=O)[Si](C)(C)C | 50.2
COC(=O)C[CH]C(=O)[Si](C)(C)C: COC(=O)C[CH-]C(=O)[Si](C)(C)C | 50.4
CO[CH]C(=O)CCC(=O)CC#N: CO[CH-]C(=O)CCC(=O)CC#N | 47.5
COCC(=O)[CH]CC(=O)CC#N: COCC(=O)[CH-]CC(=O)CC#N | 62.5
COCC(=O)CCC(=O)[CH]C#N: COCC(=O)CCC(=O)[CH-]C#N | 71.2